Acidities of Cc1cc(C(N)=O)n[nH]1 (calculated, gas phase, 298.15 K, machine-learned potential, ±0.5 kcal/mol):

{"ion_formed": "Cc1cc(C(N)=O)n[n-]1", "atom": "N", "deprotonation_enthalpy_kcal_per_mol": 342.7}
{"ion_formed": "Cc1cc(C([NH-])=O)n[nH]1", "atom": "N", "deprotonation_enthalpy_kcal_per_mol": 365.3}